Enthalpies of isomers (computed, gas phase, 298.15 K, from a machine-learned potential, ±1 kJ/mol)

C5H6F3NO4:

isomer: ΔH relative to the lowest isomer listed (kJ/mol)
- O=[N+]([O-])O[C@H]1C[C@@H](C(F)(F)F)CO1: 3
- O=[N+]([O-])O[C@H]1C[C@H](C(F)(F)F)CO1: 0

C7H12N6:

- C1CCC(/N=N\c2nnn[nH]2)CC1: 35
- C1CCC(/N=N/c2nnn[nH]2)CC1: 0

C8H18BNO4S:

- CSCO[C@H]1C[C@H](CN)[C@@H](B(O)O)CO1: 19
- CSCO[C@H]1C[C@@H](CN)[C@@H](B(O)O)CO1: 14
- CSCO[C@H]1C[C@@H](CN)[C@H](B(O)O)CO1: 13
- CSCO[C@H]1C[C@H](CN)[C@H](B(O)O)CO1: 0

C17H19N5:

- N#C[C@H](Cc1ccccn1)c1cccc2c1C[C@H](NN)NC2: 1
- N#C[C@H](Cc1ccccn1)c1cccc2c1C[C@@H](NN)NC2: 0

C12H9N5O2S:

- O[C@H](c1nnsn1)[C@H]1Cc2cc3ncncc3cc2O1: 4
- O[C@H](c1nnsn1)[C@@H]1Cc2cc3ncncc3cc2O1: 0

C12H21NO:

- CC(=O)N[C@H]1CCC[C@H]2CC[C@]2(C)C1: 17
- CC(=O)N[C@H]1CCC[C@@H]2CC[C@@]2(C)C1: 12
- CC(=O)N[C@H]1CCC[C@@H]2CC[C@]2(C)C1: 7
- CC(=O)N[C@H]1CCC[C@H]2CC[C@@]2(C)C1: 0

C6H13FNP:

- CN(/C=C\F)CP(C)C: 2
- CN(/C=C/F)CP(C)C: 0

C14H23N3O3:

- CCO[C@H]1CC[C@@H](C(C)C)N[C@@H]1CC(=O)c1nnco1: 8
- CCO[C@H]1CC[C@H](C(C)C)N[C@H]1CC(=O)c1nnco1: 2
- CCO[C@H]1CC[C@H](C(C)C)N[C@@H]1CC(=O)c1nnco1: 1
- CCO[C@H]1CC[C@@H](C(C)C)N[C@H]1CC(=O)c1nnco1: 0